Conformers of FC(F)(F)O[C@H]1O[C@H]1C1CCC1, calculated (isolated molecules, atoms numbered as in the SMILES, hydrogens last, machine-learned potential, ±0.4 kJ/mol)

conformer: shape | ΔE (kJ/mol)
1: F1-C2-O5-C6 -177°; C2-O5-C6-O7 93°; O7-C8-C9-C10 -87° | 0.0
2: F1-C2-O5-C6 -59°; C2-O5-C6-O7 89°; O7-C8-C9-C10 -77° | 0.1
3: F1-C2-O5-C6 59°; C2-O5-C6-O7 -166°; O7-C8-C9-C10 31° | 3.0
4: F1-C2-O5-C6 -177°; C2-O5-C6-O7 93°; O7-C8-C9-C10 -180° | 3.3
5: F1-C2-O5-C6 -57°; C2-O5-C6-O7 93°; O7-C8-C9-C10 -86° | 6.2